**Electron affinities of radicals, computed (isolated molecules, 298.15 K, machine-learned potential, ±2 kJ/mol)**

radical: anion, electron affinity (kJ/mol)
[CH2]C(=O)CC(=N)CC(F)F: [CH2-]C(=O)CC(=N)CC(F)F, 235.8
CC(=O)[CH]C(=N)CC(F)F: CC(=O)[CH-]C(=N)CC(F)F, 266.6